Enthalpies of isomers (calculated, isolated molecules, 298.15 K)

**C12H21BN2O4S (±0.3 kcal/mol)**

isomer	relative enthalpy (kcal/mol)
O=COB(O)[C@H]1C[C@@H](/C=N/O)[C@@H](S)[C@H]1CCC[C@H]1CN1	3.2
O=COB(O)[C@H]1C[C@@H](/C=N/O)[C@H](S)[C@@H]1CCC[C@H]1CN1	2.8
O=COB(O)[C@H]1C[C@@H](/C=N/O)[C@H](S)[C@@H]1CCC[C@@H]1CN1	1.9
O=COB(O)[C@H]1C[C@H](/C=N\O)[C@@H](S)[C@@H]1CCC[C@H]1CN1	0.0

**C10H19NSi (±0.2 kcal/mol)**

isomer	relative enthalpy (kcal/mol)
C[Si](C)(C)[C@H]1CC[C@H](CC#N)C1	0.2
C[Si](C)(C)[C@H]1CC[C@@H](CC#N)C1	0.0

**C11H25BN4O3 (±0.8 kcal/mol)**

isomer	relative enthalpy (kcal/mol)
C[C@H]1[C@H](C[C@@]2(N)CC[C@@H](NO)N2)CNC[C@H]1B(O)O	31.0
CC(=O)N[C@H]1CCCCC[C@](B(O)O)(N(C)CN)N1	0.0

**C14H23NO5 (±0.3 kcal/mol)**

isomer	relative enthalpy (kcal/mol)
COC(=O)CC(=O)[C@]12CCCC[C@]1(O)C[C@H](CCO)N2	5.0
COC(=O)CC(=O)[C@]12CCCC[C@]1(O)C[C@@H](CCO)N2	3.0
COC(=O)CC(=O)[C@]12CCCC[C@@]1(O)C[C@H](CCO)N2	2.3
COC(=O)CC(=O)[C@]12CCCC[C@@]1(O)C[C@@H](CCO)N2	0.0

**C14H23NO3S (±0.3 kcal/mol)**

isomer	relative enthalpy (kcal/mol)
O/N=C\O[C@H]1CS[C@H]2C[C@@H]3CCOC[C@H]3CC[C@H]2C1	2.2
O/N=C/O[C@H]1CS[C@H]2C[C@@H]3CCOC[C@H]3CC[C@H]2C1	2.0
O/N=C\O[C@H]1CS[C@H]2C[C@H]3CCOC[C@@H]3CC[C@H]2C1	1.0
O/N=C/O[C@H]1CS[C@@H]2C[C@H]3CCOC[C@H]3CC[C@H]2C1	0.0

**C17H31N3O (±0.3 kcal/mol)**

isomer	relative enthalpy (kcal/mol)
NC(=O)[C@H]1C[C@H]2CCCC[C@@]2(CN[C@H]2CCCCCN2)C1	4.2
NC(=O)[C@H]1C[C@H]2CCCC[C@@]2(CN[C@@H]2CCCCCN2)C1	2.6
NC(=O)[C@H]1C[C@@H]2CCCC[C@]2(CN[C@@H]2CCCCCN2)C1	1.9
NC(=O)[C@H]1C[C@H]2CCCC[C@]2(CN[C@H]2CCCCCN2)C1	0.0

**C8H11F (±0.19 kcal/mol)**

isomer	relative enthalpy (kcal/mol)
C=CC/C=C\C=C/CF	3.2
C=CC/C=C/C=C\CF	1.7
C=CC/C=C\C=C\CF	1.4
C=CC/C=C/C=C/CF	0.0

**C13H24BN3O3S (±0.3 kcal/mol)**

isomer	relative enthalpy (kcal/mol)
C[C@]1(B(O)O)N[C@@H](NC(=O)[C@]23CCC[C@H]2CCNC3)CS1	6.4
C[C@]1(B(O)O)N[C@H](NC(=O)[C@]23CCC[C@@H]2CCNC3)CS1	4.6
C[C@]1(B(O)O)N[C@H](NC(=O)[C@@]23CCC[C@@H]2CCNC3)CS1	4.1
C[C@]1(B(O)O)N[C@@H](NC(=O)[C@@]23CCC[C@H]2CCNC3)CS1	0.0